## Bond strengths, calculated (gas phase, 298.15 K, from a machine-learned potential, ±0.5 kcal/mol)

### C#CCn1ccnn1

bond,radicals formed,bond dissociation enthalpy (kcal/mol)
C-H,[C]#CCn1ccnn1 + [H],134.0
C-H,C#CCn1[c]cnn1 + [H],121.6
C-H,C#CCn1c[c]nn1 + [H],119.5
C-C,[C]#C + [CH2]n1ccnn1,116.3
C-H,C#C[CH]n1ccnn1 + [H],83.5
C-N,C#C[CH2] + C1=CN=N[N]1,81.1

### C=C(C)n1ccnn1

bond,radicals formed,bond dissociation enthalpy (kcal/mol)
C-H,C=C(C)n1[c]cnn1 + [H],120.6
C-H,C=C(C)n1c[c]nn1 + [H],119.7
C-H,[CH]=C(C)n1ccnn1 + [H],113.0
C-N,C=[C]C + C1=CN=N[N]1,106.3
C-C,C=[C]n1ccnn1 + [CH3],104.0
C-H,[CH2]C(=C)n1ccnn1 + [H],89.9

### C=CCc1cnn[nH]1

bond,radicals formed,bond dissociation enthalpy (kcal/mol)
C-H,C=CCc1[c]nn[nH]1 + [H],119.7
C-H,[CH]=CCc1cnn[nH]1 + [H],111.4
C-H,C=[C]Cc1cnn[nH]1 + [H],109.1
N-H,C=CCC1=CN=N[N]1 + [H],105.2
C-C,[CH2]C=C + [c]1cnn[nH]1,98.1
C-C,[CH]=C + [CH2]c1cnn[nH]1,89.3
C-H,C=C[CH]c1cnn[nH]1 + [H],79.1